**Tautomers (calculated, isolated molecules, 298.15 K, ±0.4 kcal/mol)**

{"tautomer_a": "CSc1ccc(S)nc1", "tautomer_b": "CSc1ccc(=S)[nH]c1", "delta_h_a_to_b_kcal_per_mol": 1.4, "delta_g_a_to_b_kcal_per_mol": 1.7}
{"tautomer_a": "[N-]=[N+]=NCC(=O)CC=O", "tautomer_b": "[N-]=[NH+]N=CC(O)=CC=O", "delta_h_a_to_b_kcal_per_mol": 27.2, "delta_g_a_to_b_kcal_per_mol": 27.8}
{"tautomer_a": "[N-]=[N+]=NCC(=O)CC=O", "tautomer_b": "[N-]=[N+]=NCC(=O)C=CO", "delta_h_a_to_b_kcal_per_mol": -4.2, "delta_g_a_to_b_kcal_per_mol": -3.0}
{"tautomer_a": "[N-]=[N+]=NCC(=O)CC=O", "tautomer_b": "[N-]=[N+]=NC=C(O)CC=O", "delta_h_a_to_b_kcal_per_mol": 4.8, "delta_g_a_to_b_kcal_per_mol": 4.6}